## Geometry and vibrations, computed (isolated molecules, Å, at the energy minimum)

### C=CO[C@H](/C=C\CC#N)[C@@H]1CO1, C9H11NO2

23
C=CO[C@H](/C=C\CC#N)[C@@H]1CO1
O -0.10 -2.54 0.12
C -1.52 -2.44 0.32
H -0.93 -1.92 -1.73
N 1.73 1.38 2.60
C 1.94 0.15 -0.63
H 3.31 -0.68 0.81
H -1.81 -1.97 1.25
H -0.49 -0.02 0.64
H 0.57 0.67 -2.12
C -1.81 1.83 -0.60
H -2.68 2.25 -1.07
H -0.14 2.15 0.70
H -2.08 -3.31 0.02
H -1.29 3.56 0.40
H 1.66 -1.29 0.95
C 0.71 0.26 -1.13
H 2.78 0.49 -1.22
C -0.56 -0.18 -0.44
C -0.85 -1.63 -0.69
O -1.67 0.52 -0.96
C 2.26 -0.40 0.75
C -1.02 2.53 0.21
C 1.99 0.59 1.79

Frequencies (harmonic, cm-1): 18, 62, 71, 92, 130, 158, 168, 202, 230, 292, 342, 352, 429, 456, 483, 562, 608, 636, 710, 734, 855, 860, 883, 913, 942, 948, 972, 988, 990, 1006, 1049, 1100, 1111, 1155, 1167, 1195, 1226, 1232, 1273, 1284, 1300, 1334, 1349, 1359, 1425, 1450, 1464, 1490, 1535, 1680, 1707, 2292, 3026, 3076, 3121, 3125, 3150, 3169, 3180, 3192, 3212, 3221, 3274
Zero-point energy: 115.8 kcal/mol
Entropy at 298.15 K (vibrations below 60 cm^-1 counted as 60): 462.8 J/(mol K)
Rotational constants (GHz): 0.995, 0.844, 0.584

### CC(=O)[C@H]1C[C@@H](O)C(=O)O1, C6H8O4

18
CC(=O)[C@H]1C[C@@H](O)C(=O)O1
H -0.20 0.52 -2.29
O 2.43 0.60 1.53
O 0.41 2.57 1.21
H 2.47 1.54 1.73
C 1.08 0.25 1.52
C -1.17 -0.99 -1.13
H -1.40 -0.98 0.99
C -1.16 0.01 -2.25
H 0.87 -1.85 0.89
C 0.73 -0.84 0.53
O -0.85 0.91 0.36
H 1.33 -0.69 -0.37
O -1.45 -2.16 -1.27
H -1.91 0.77 -2.06
C 0.20 1.40 1.04
H 0.72 -0.02 2.52
H -1.36 -0.50 -3.19
C -0.74 -0.52 0.25

Frequencies (harmonic, cm-1): 42, 80, 108, 158, 191, 244, 284, 361, 403, 414, 481, 537, 588, 608, 658, 749, 816, 841, 939, 1007, 1018, 1025, 1081, 1099, 1162, 1183, 1209, 1271, 1281, 1283, 1344, 1362, 1395, 1403, 1426, 1467, 1478, 1502, 1782, 1856, 2994, 3052, 3067, 3088, 3123, 3158, 3172, 3776
Zero-point energy: 88.0 kcal/mol
Entropy at 298.15 K (vibrations below 60 cm^-1 counted as 60): 406.6 J/(mol K)
Rotational constants (GHz): 2.609, 0.906, 0.763

### CN[C@H]1C[C@]2(/N=N/c3noc(C=O)n3)[C@@H](NN)CCN[C@H]12, C11H18N8O2

39
CN[C@H]1C[C@]2(/N=N/c3noc(C=O)n3)[C@@H](NN)CCN[C@H]12
H -1.10 0.99 2.27
H 3.01 0.89 -0.46
C -2.72 -0.89 -1.39
H -1.25 3.69 1.83
H 0.33 1.84 2.87
O -4.51 -1.68 -2.19
H 2.44 -1.13 1.87
H 0.24 4.03 1.25
C 0.67 -0.25 2.41
H 4.91 -0.70 -0.61
C 0.35 0.45 -0.25
H 3.82 -2.05 -0.24
C 1.12 0.74 -1.56
H 4.77 -2.05 -1.74
N -0.72 3.80 0.98
H -0.04 -1.07 2.21
H 0.97 -0.33 3.46
C 2.38 0.13 -0.92
N -0.95 -0.20 -0.27
C 0.27 1.61 0.74
H -0.62 2.76 -0.68
H 1.17 1.78 -1.89
C 4.21 -1.42 -1.05
C -0.02 1.09 2.15
N -3.33 -1.05 -2.54
N 3.19 -0.69 -1.78
C -4.48 -1.82 -0.86
C -5.61 -2.47 -0.16
N -3.41 -1.35 -0.30
N 1.87 -0.35 1.57
N -1.46 -0.25 -1.41
H 2.59 -1.34 -2.28
H 1.27 2.08 0.74
H -5.48 -2.50 0.93
H 1.22 -1.54 -0.09
C 1.49 -0.51 0.19
N -0.75 2.55 0.30
H 0.74 0.13 -2.38
O -6.57 -2.91 -0.73

Frequencies (harmonic, cm-1): 21, 27, 45, 55, 64, 99, 109, 116, 127, 136, 168, 199, 204, 217, 229, 245, 263, 290, 320, 335, 368, 396, 406, 434, 445, 487, 509, 529, 553, 565, 644, 673, 682, 748, 761, 772, 782, 829, 833, 852, 866, 901, 939, 953, 962, 967, 1004, 1010, 1022, 1030, 1033, 1042, 1058, 1086, 1100, 1101, 1136, 1164, 1170, 1175, 1178, 1187, 1195, 1235, 1244, 1256, 1267, 1292, 1302, 1308, 1333, 1340, 1346, 1377, 1381, 1388, 1393, 1394, 1410, 1457, 1463, 1489, 1494, 1496, 1502, 1512, 1514, 1521, 1526, 1578, 1610, 1682, 1773, 2956, 2958, 2964, 2985, 3016, 3052, 3064, 3074, 3077, 3093, 3108, 3129, 3133, 3418, 3514, 3518, 3537, 3565
Zero-point energy: 199.9 kcal/mol
Entropy at 298.15 K (vibrations below 60 cm^-1 counted as 60): 611.2 J/(mol K)
Rotational constants (GHz): 0.463, 0.163, 0.145

### COc1[nH]nc(C(=O)O)c1/C=N/c1ccc(C)nc1, C12H12N4O3

31
COc1[nH]nc(C(=O)O)c1/C=N/c1ccc(C)nc1
N -0.03 -0.63 0.10
O -2.52 -1.74 1.90
C -2.73 -0.47 1.54
H 5.13 -1.75 -2.92
H 2.83 0.80 -3.23
H -4.46 3.28 0.85
N -4.06 1.34 1.43
H 0.61 0.87 -2.12
H 5.76 -0.58 -1.77
H 2.07 -2.06 0.63
N 3.41 -1.45 -0.80
H -1.25 -1.39 3.50
C -2.90 1.60 0.83
C -2.01 0.50 0.85
H -0.45 -1.81 1.95
O -1.73 3.29 -0.36
C 3.63 -0.66 -1.87
C 2.22 -1.40 -0.22
H -0.38 1.40 -0.22
N -3.92 0.08 1.86
C -2.72 2.94 0.22
H -4.66 -0.38 2.36
C -1.30 -2.01 2.60
C 1.40 0.24 -1.74
H -1.35 -3.06 2.87
C 2.64 0.19 -2.36
O -3.78 3.76 0.36
C 1.18 -0.56 -0.62
H 5.08 -0.03 -3.31
C 4.98 -0.75 -2.51
C -0.71 0.45 0.20

Frequencies (harmonic, cm-1): 21, 38, 45, 67, 74, 79, 92, 127, 149, 163, 181, 194, 227, 278, 309, 345, 366, 392, 407, 424, 455, 478, 531, 557, 567, 593, 643, 650, 678, 702, 734, 744, 764, 780, 806, 837, 850, 900, 949, 980, 1010, 1013, 1020, 1041, 1052, 1064, 1154, 1178, 1188, 1208, 1224, 1235, 1263, 1282, 1298, 1317, 1330, 1356, 1394, 1417, 1422, 1447, 1472, 1486, 1488, 1495, 1497, 1519, 1530, 1551, 1606, 1619, 1642, 1677, 1829, 3048, 3050, 3108, 3120, 3138, 3145, 3167, 3181, 3183, 3199, 3663, 3704
Zero-point energy: 149.0 kcal/mol
Entropy at 298.15 K (vibrations below 60 cm^-1 counted as 60): 570.9 J/(mol K)
Rotational constants (GHz): 0.663, 0.192, 0.151